Calculated conformers (gas phase, atoms numbered as in the SMILES, hydrogens last, from a machine-learned potential, ±0.1 kcal/mol)

O=C(COC(F)(F)F)[C@H](O)OC(F)(F)F:

conformer: shape | energy above the lowest (kcal/mol)
- 1: O1-C2-C3-O4 -155°; C2-C3-O4-C5 -160°; C3-O4-C5-F6 62°; O1-C2-C9-O10 9°; C2-C9-O10-H19 -22°; hydrogen bond O10-H···O1 2.09 Å | 0.00
- 2: O1-C2-C3-O4 -157°; C2-C3-O4-C5 87°; C3-O4-C5-F6 -54°; O1-C2-C9-O10 10°; C2-C9-O10-H19 -21°; hydrogen bond O10-H···O1 2.08 Å | 0.19
- 3: O1-C2-C3-O4 -12°; C2-C3-O4-C5 -91°; C3-O4-C5-F6 53°; O1-C2-C9-O10 1°; C2-C9-O10-H19 -15°; hydrogen bond O10-H···O1 2.07 Å | 1.28
- 4: O1-C2-C3-O4 -6°; C2-C3-O4-C5 99°; C3-O4-C5-F6 67°; O1-C2-C9-O10 3°; C2-C9-O10-H19 -17°; hydrogen bond O10-H···O1 2.07 Å | 1.42
- 5: O1-C2-C3-O4 -9°; C2-C3-O4-C5 176°; C3-O4-C5-F6 179°; O1-C2-C9-O10 3°; C2-C9-O10-H19 -17°; hydrogen bond O10-H···O1 2.07 Å | 1.47

O=C(COc1ccccc1)[C@H](O)C(F)(F)F:

- 1: O1-C2-C3-O4 -151°; C2-C3-O4-C5 70°; C3-O4-C5-C6 -179°; O1-C2-C11-O12 14°; C2-C11-O12-H25 -19°; hydrogen bond O12-H···O1 2.03 Å | 0.00
- 2: O1-C2-C3-O4 -148°; C2-C3-O4-C5 -176°; C3-O4-C5-C6 179°; O1-C2-C11-O12 13°; C2-C11-O12-H25 -18°; hydrogen bond O12-H···O1 2.03 Å | 0.45
- 3: O1-C2-C3-O4 -6°; C2-C3-O4-C5 80°; C3-O4-C5-C6 176°; O1-C2-C11-O12 1°; C2-C11-O12-H25 -5°; hydrogen bond O12-H···O1 1.96 Å | 1.48
- 4: O1-C2-C3-O4 -11°; C2-C3-O4-C5 -74°; C3-O4-C5-C6 0°; O1-C2-C11-O12 1°; C2-C11-O12-H25 -5°; hydrogen bond O12-H···O1 1.97 Å | 1.74
- 5: O1-C2-C3-O4 -14°; C2-C3-O4-C5 179°; C3-O4-C5-C6 -2°; O1-C2-C11-O12 -2°; C2-C11-O12-H25 -2°; hydrogen bond O12-H···O1 1.96 Å | 2.19

O=C(COc1ccccc1)[C@H](O)C1CC1:

- 1: O1-C2-C3-O4 -156°; C2-C3-O4-C5 72°; C3-O4-C5-C6 179°; O1-C2-C11-O12 5°; C2-C11-O12-H24 -3°; hydrogen bond O12-H···O1 1.99 Å | 0.00
- 2: O1-C2-C3-O4 -157°; C2-C3-O4-C5 -174°; C3-O4-C5-C6 177°; O1-C2-C11-O12 6°; C2-C11-O12-H24 -4°; hydrogen bond O12-H···O1 1.99 Å | 0.58
- 3: O1-C2-C3-O4 -149°; C2-C3-O4-C5 70°; C3-O4-C5-C6 -1°; O1-C2-C11-O12 14°; C2-C11-O12-H24 -13°; hydrogen bond O12-H···O1 2.03 Å | 0.67
- 4: O1-C2-C3-O4 -145°; C2-C3-O4-C5 -172°; C3-O4-C5-C6 -4°; O1-C2-C11-O12 12°; C2-C11-O12-H24 -11°; hydrogen bond O12-H···O1 2.02 Å | 1.20
- 5: O1-C2-C3-O4 151°; C2-C3-O4-C5 -81°; C3-O4-C5-C6 -174°; O1-C2-C11-O12 15°; C2-C11-O12-H24 -12°; hydrogen bond O12-H···O1 1.99 Å | 1.55

O=C(COc1ccccc1)[C@H](O)[C@H]1CO1:

- 1: O1-C2-C3-O4 -145°; C2-C3-O4-C5 69°; C3-O4-C5-C6 1°; O1-C2-C11-O12 15°; C2-C11-O12-H24 -14°; hydrogen bond O12-H···O1 2.04 Å | 0.00
- 2: O1-C2-C3-O4 -140°; C2-C3-O4-C5 -173°; C3-O4-C5-C6 -2°; O1-C2-C11-O12 12°; C2-C11-O12-H24 -10°; hydrogen bond O12-H···O1 2.02 Å | 0.37
- 3: O1-C2-C3-O4 -126°; C2-C3-O4-C5 73°; C3-O4-C5-C6 178°; O1-C2-C11-O12 -154°; C2-C11-O12-H24 -163°; hydrogen bond O12-H···O15 2.19 Å | 0.56
- 4: O1-C2-C3-O4 -8°; C2-C3-O4-C5 178°; C3-O4-C5-C6 179°; O1-C2-C11-O12 -3°; C2-C11-O12-H24 3°; hydrogen bond O12-H···O1 1.98 Å | 0.61
- 5: O1-C2-C3-O4 -114°; C2-C3-O4-C5 -175°; C3-O4-C5-C6 -1°; O1-C2-C11-O12 -160°; C2-C11-O12-H24 -162°; hydrogen bond O12-H···O15 2.17 Å | 2.05

O=C(COc1ccccc1)[C@H](O)[C@@H]1CO1:

- 1: O1-C2-C3-O4 -154°; C2-C3-O4-C5 73°; C3-O4-C5-C6 179°; O1-C2-C11-O12 0°; C2-C11-O12-H24 -4°; hydrogen bond O12-H···O1 1.99 Å | 0.00
- 2: O1-C2-C3-O4 -152°; C2-C3-O4-C5 -173°; C3-O4-C5-C6 178°; O1-C2-C11-O12 1°; C2-C11-O12-H24 -5°; hydrogen bond O12-H···O1 1.99 Å | 0.61
- 3: O1-C2-C3-O4 -134°; C2-C3-O4-C5 75°; C3-O4-C5-C6 177°; O1-C2-C11-O12 -157°; C2-C11-O12-H24 -76° | 1.69
- 4: O1-C2-C3-O4 -149°; C2-C3-O4-C5 -175°; C3-O4-C5-C6 -1°; O1-C2-C11-O12 11°; C2-C11-O12-H24 -10°; hydrogen bond O12-H···O1 2.02 Å | 2.57
- 5: O1-C2-C3-O4 -131°; C2-C3-O4-C5 -178°; C3-O4-C5-C6 -180°; O1-C2-C11-O12 -159°; C2-C11-O12-H24 -77° | 2.66

O=C(COc1ccccc1)[C@H](O)c1ccco1:

- 1: O1-C2-C3-O4 -153°; C2-C3-O4-C5 71°; C3-O4-C5-C6 -1°; O1-C2-C11-O12 7°; C2-C11-O12-H26 -11°; hydrogen bond O12-H···O1 2.02 Å | 0.00
- 2: O1-C2-C3-O4 -150°; C2-C3-O4-C5 -171°; C3-O4-C5-C6 -5°; O1-C2-C11-O12 5°; C2-C11-O12-H26 -9°; hydrogen bond O12-H···O1 2.02 Å | 0.41
- 3: O1-C2-C3-O4 -143°; C2-C3-O4-C5 -172°; C3-O4-C5-C6 177°; O1-C2-C11-O12 7°; C2-C11-O12-H26 -6°; hydrogen bond O12-H···O1 1.99 Å | 0.94
- 4: O1-C2-C3-O4 -9°; C2-C3-O4-C5 -74°; C3-O4-C5-C6 -1°; O1-C2-C11-O12 -5°; C2-C11-O12-H26 5°; hydrogen bond O12-H···O1 1.98 Å | 1.60
- 5: O1-C2-C3-O4 -11°; C2-C3-O4-C5 177°; C3-O4-C5-C6 -178°; O1-C2-C11-O12 -6°; C2-C11-O12-H26 7°; hydrogen bond O12-H···O1 1.98 Å | 1.99